Distorted molecules: calculated positions (Å), relaxed positions (Å), forces (eV/Å, ±0.009) and work on the way back, half of force times distance (eV); atoms in the order of the SMILES, hydrogens last

COC/C=C\C=N\C1CCC1

Positions:
C1 1.313 -1.040 -3.458
O2 0.649 -2.286 -3.450
C3 -0.015 -2.527 -2.222
C4 -1.246 -1.682 -2.083
C5 -1.480 -0.734 -1.164
C6 -0.566 -0.320 -0.108
N7 -0.912 0.584 0.725
C8 0.044 0.949 1.735
C9 -0.453 0.925 3.197
C10 0.396 2.145 3.377
C11 0.320 2.456 1.915
H12 0.618 -0.210 -3.312
H13 2.075 -1.002 -2.674
H14 1.792 -0.941 -4.427
H15 0.679 -2.382 -1.387
H16 -0.297 -3.579 -2.243
H17 -2.008 -1.871 -2.830
H18 -2.422 -0.200 -1.176
H19 0.420 -0.790 -0.050
H20 0.984 0.392 1.640
H21 -1.525 1.117 3.216
H22 -0.226 0.045 3.793
H23 1.359 2.003 3.792
H24 -0.091 2.980 4.080
H25 1.199 2.872 1.428
H26 -0.564 3.020 1.621

Relaxed positions:
C1 1.313 -1.040 -3.458
O2 0.649 -2.286 -3.450
C3 -0.015 -2.527 -2.222
C4 -1.246 -1.682 -2.083
C5 -1.480 -0.734 -1.164
C6 -0.566 -0.320 -0.108
N7 -0.912 0.584 0.725
C8 0.044 0.949 1.735
C9 -0.453 0.925 3.197
C10 0.352 2.220 3.441
C11 0.320 2.456 1.915
H12 0.618 -0.210 -3.312
H13 2.075 -1.002 -2.674
H14 1.792 -0.941 -4.427
H15 0.679 -2.382 -1.387
H16 -0.297 -3.579 -2.243
H17 -2.008 -1.871 -2.830
H18 -2.422 -0.200 -1.176
H19 0.420 -0.790 -0.050
H20 0.984 0.392 1.640
H21 -1.525 1.117 3.216
H22 -0.226 0.045 3.793
H23 1.359 2.003 3.792
H24 -0.091 2.980 4.080
H25 1.199 2.872 1.428
H26 -0.564 3.020 1.621

Forces:
C1 -0.009 -0.006 -0.007
O2 -0.005 -0.011 -0.011
C3 0.019 -0.001 0.027
C4 -0.015 -0.009 0.010
C5 -0.006 -0.021 -0.032
C6 0.007 -0.002 0.013
N7 -0.016 -0.061 -0.080
C8 -0.281 -0.382 -0.622
C9 0.002 -1.032 -0.399
C10 -2.183 3.827 3.262
C11 0.381 -0.325 -1.011
H12 -0.002 0.005 -0.001
H13 0.012 0.006 0.013
H14 0.000 0.001 -0.005
H15 -0.018 0.004 -0.015
H16 0.005 0.012 -0.003
H17 0.015 0.010 0.004
H18 -0.009 0.012 0.001
H19 -0.003 -0.004 -0.003
H20 0.018 -0.002 0.008
H21 0.095 0.160 0.059
H22 -0.044 -0.062 -0.044
H23 1.033 -0.481 0.043
H24 1.028 -1.629 -1.321
H25 -0.018 -0.022 -0.077
H26 -0.007 0.013 0.193

Work:
C1 0.000
O2 0.000
C3 0.000
C4 0.000
C5 0.000
C6 0.000
N7 0.000
C8 0.000
C9 0.000
C10 0.296
C11 0.000
H12 0.000
H13 0.000
H14 0.000
H15 0.000
H16 0.000
H17 0.000
H18 0.000
H19 0.000
H20 0.000
H21 0.000
H22 0.000
H23 0.000
H24 0.000
H25 0.000
H26 0.000

Sum of the work: 0.296 eV. Energy above the relaxed shape: 0.315 eV

O=C(O)CNCC(=O)O

Positions:
O1 2.178 1.045 -0.033
C2 1.758 0.459 0.951
O3 2.551 -0.152 1.795
C4 0.342 0.067 1.209
N5 -0.578 0.513 0.186
C6 -0.487 -0.354 -0.948
C7 -1.782 -0.524 -1.717
O8 -1.921 -0.982 -2.915
O9 -2.828 -0.053 -1.044
H10 3.460 0.059 1.615
H11 0.031 0.712 2.209
H12 0.139 -0.960 1.512
H13 -0.479 1.482 -0.160
H14 -0.254 -1.367 -0.653
H15 0.267 -0.173 -1.658
H16 -2.517 0.320 -0.195

Relaxed positions:
O1 2.149 0.990 -0.061
C2 1.766 0.389 0.907
O3 2.584 -0.123 1.840
C4 0.311 0.138 1.244
N5 -0.598 0.467 0.168
C6 -0.489 -0.411 -0.995
C7 -1.812 -0.503 -1.745
O8 -1.903 -0.966 -2.847
O9 -2.867 -0.056 -1.054
H10 3.486 0.102 1.576
H11 0.076 0.734 2.127
H12 0.189 -0.906 1.529
H13 -0.416 1.420 -0.125
H14 -0.264 -1.423 -0.654
H15 0.290 -0.122 -1.701
H16 -2.503 0.271 -0.210

Forces:
O1 -0.827 0.162 1.148
C2 0.714 -0.973 -2.584
O3 0.155 -0.530 1.716
C4 -1.971 3.815 2.993
N5 -0.398 0.004 -0.562
C6 -0.795 -1.579 -1.003
C7 -1.176 -0.620 -4.410
O8 0.975 1.692 5.322
O9 -0.476 -0.123 -0.099
H10 0.663 0.268 -0.327
H11 0.866 -1.579 -2.106
H12 0.464 0.067 -0.383
H13 0.463 -0.755 0.903
H14 0.028 -0.406 0.563
H15 1.107 0.824 -0.913
H16 0.209 -0.266 -0.260

Work:
O1 -0.009
C2 0.094
O3 0.033
C4 0.218
N5 0.009
C6 0.069
C7 0.073
O8 0.203
O9 0.010
H10 0.021
H11 0.088
H12 0.010
H13 0.054
H14 0.011
H15 0.053
H16 0.010

Sum of the work: 0.949 eV. Energy above the relaxed shape: 1.015 eV

C=C(C)/C(O)=C\C(=O)CC1CC1

Positions:
C1 3.577 0.174 0.492
C2 2.661 -0.645 -0.076
C3 2.388 -2.064 0.547
C4 1.903 -0.243 -1.213
O5 2.678 -0.084 -2.337
C6 0.627 -0.060 -1.266
C7 -0.363 -0.141 -0.169
O8 0.014 -0.293 0.976
C9 -1.770 0.161 -0.496
C10 -2.663 0.324 0.642
C11 -3.993 1.042 0.481
C12 -2.817 1.634 1.266
H13 4.223 -0.022 1.388
H14 3.679 1.110 0.093
H15 1.507 -2.136 0.787
H16 3.098 -2.204 1.294
H17 2.592 -2.731 -0.221
H18 3.572 -0.260 -2.094
H19 0.165 0.178 -2.287
H20 -2.043 -0.638 -1.244
H21 -1.831 1.067 -1.219
H22 -2.741 -0.535 1.308
H23 -4.865 0.642 0.985
H24 -4.248 1.480 -0.513
H25 -2.862 1.604 2.382
H26 -2.329 2.551 0.842

Relaxed positions:
C1 3.574 0.201 0.472
C2 2.671 -0.648 -0.027
C3 2.454 -2.035 0.499
C4 1.909 -0.247 -1.239
O5 2.667 -0.091 -2.356
C6 0.584 -0.045 -1.345
C7 -0.348 -0.085 -0.213
O8 -0.008 -0.312 0.936
C9 -1.800 0.174 -0.570
C10 -2.695 0.300 0.625
C11 -3.995 1.038 0.489
C12 -2.857 1.642 1.270
H13 4.177 -0.075 1.325
H14 3.699 1.195 0.066
H15 1.422 -2.156 0.820
H16 3.112 -2.226 1.345
H17 2.660 -2.773 -0.278
H18 3.582 -0.261 -2.116
H19 0.193 0.213 -2.321
H20 -2.124 -0.641 -1.228
H21 -1.848 1.082 -1.179
H22 -2.684 -0.547 1.295
H23 -4.850 0.675 1.039
H24 -4.227 1.469 -0.475
H25 -2.943 1.684 2.344
H26 -2.328 2.472 0.825

Forces:
C1 -0.174 -2.140 0.898
C2 1.299 -1.516 3.784
C3 8.151 3.560 -3.912
C4 2.665 -0.079 -1.089
O5 -1.360 0.308 -0.331
C6 -4.646 0.567 -2.617
C7 1.888 1.131 0.297
O8 -0.243 -0.458 0.670
C9 -0.288 0.293 -3.635
C10 -1.146 -1.032 0.131
C11 0.235 0.423 -0.715
C12 -0.396 1.448 1.272
H13 -0.970 -0.273 -1.033
H14 0.404 2.380 -0.954
H15 -9.032 -0.720 2.925
H16 0.842 -0.322 1.524
H17 0.367 -1.567 -1.403
H18 0.862 -0.170 0.275
H19 0.886 -0.291 1.462
H20 -0.247 0.306 0.843
H21 0.336 -1.047 1.333
H22 0.308 0.292 -0.088
H23 0.286 0.090 0.150
H24 0.489 -0.315 0.970
H25 -0.110 0.340 -1.166
H26 -0.407 -1.208 0.410

Work:
C1 -0.038
C2 0.101
C3 0.414
C4 0.022
O5 0.010
C6 0.208
C7 0.039
O8 -0.006
C9 0.141
C10 0.030
C11 -0.004
C12 0.016
H13 0.062
H14 0.118
H15 0.439
H16 0.048
H17 0.085
H18 0.001
H19 -0.018
H20 0.016
H21 0.016
H22 0.008
H23 0.008
H24 0.025
H25 0.040
H26 0.044

Sum of the work: 1.827 eV. Energy above the relaxed shape: 1.694 eV

NC(=O)CO/C=C\Br

Positions:
N1 -0.187 1.790 0.202
C2 1.087 1.362 0.084
O3 2.017 2.049 -0.293
C4 1.329 -0.084 0.488
O5 0.133 -0.818 0.705
C6 -0.404 -1.367 -0.410
C7 -1.713 -1.544 -0.566
Br8 -3.078 -0.886 0.833
H9 -0.906 1.185 0.554
H10 -0.391 2.745 -0.021
H11 1.950 -0.551 -0.277
H12 1.875 -0.084 1.428
H13 0.290 -1.697 -1.175
H14 -2.125 -2.040 -1.426

Relaxed positions:
N1 -0.187 1.790 0.202
C2 1.087 1.362 0.084
O3 2.017 2.049 -0.293
C4 1.329 -0.084 0.488
O5 0.133 -0.818 0.705
C6 -0.404 -1.367 -0.410
C7 -1.713 -1.544 -0.566
Br8 -2.954 -0.945 0.706
H9 -0.906 1.185 0.554
H10 -0.391 2.745 -0.021
H11 1.950 -0.551 -0.277
H12 1.875 -0.084 1.428
H13 0.290 -1.697 -1.175
H14 -2.125 -2.040 -1.426

Forces:
N1 0.037 -0.059 0.009
C2 0.010 0.054 -0.006
O3 -0.014 -0.020 -0.001
C4 0.019 -0.009 0.013
O5 0.021 -0.033 -0.059
C6 -0.351 0.215 0.484
C7 -1.090 0.581 1.203
Br8 1.734 -0.784 -1.704
H9 -0.029 -0.007 0.003
H10 -0.011 0.040 -0.009
H11 0.006 0.005 -0.004
H12 0.000 -0.001 -0.001
H13 -0.036 -0.019 -0.056
H14 -0.295 0.038 0.128

Work:
N1 0.000
C2 0.000
O3 0.000
C4 0.000
O5 0.000
C6 0.000
C7 0.000
Br8 0.239
H9 0.000
H10 0.000
H11 0.000
H12 0.000
H13 0.000
H14 0.000

Sum of the work: 0.239 eV. Energy above the relaxed shape: 0.277 eV

COC/C(O)=C\C(=O)CC#N

Positions:
C1 3.490 -0.688 -0.911
O2 2.082 -0.945 -1.181
C3 1.263 -0.292 -0.275
C4 -0.158 -0.598 -0.757
O5 -0.305 -1.424 -1.733
C6 -1.313 -0.109 -0.107
C7 -1.256 0.730 0.996
O8 -0.227 1.148 1.517
C9 -2.541 1.120 1.671
C10 -3.709 1.060 0.808
N11 -4.699 0.987 0.131
H12 3.709 -0.992 0.135
H13 4.035 -1.295 -1.621
H14 3.670 0.400 -1.047
H15 1.395 0.807 -0.387
H16 1.391 -0.546 0.738
H17 0.594 -1.621 -2.066
H18 -2.224 -0.476 -0.488
H19 -2.648 0.519 2.542
H20 -2.450 2.174 2.048

Relaxed positions:
C1 3.454 -0.689 -0.904
O2 2.094 -0.954 -1.182
C3 1.227 -0.256 -0.315
C4 -0.180 -0.607 -0.726
O5 -0.284 -1.431 -1.768
C6 -1.302 -0.151 -0.124
C7 -1.240 0.739 1.011
O8 -0.209 1.161 1.513
C9 -2.560 1.159 1.675
C10 -3.746 1.056 0.831
N11 -4.673 0.964 0.148
H12 3.705 -0.987 0.117
H13 4.044 -1.268 -1.607
H14 3.673 0.373 -1.029
H15 1.378 0.824 -0.382
H16 1.394 -0.537 0.728
H17 0.619 -1.641 -2.052
H18 -2.258 -0.465 -0.515
H19 -2.696 0.527 2.552
H20 -2.439 2.182 2.025

Forces:
C1 -1.205 0.213 0.353
O2 1.725 -0.559 -0.012
C3 -1.445 1.673 -2.289
C4 -1.605 1.771 3.451
O5 0.566 -0.901 -1.520
C6 2.519 -1.726 -2.318
C7 0.656 0.861 1.173
O8 0.477 0.099 0.079
C9 -0.359 1.939 -0.157
C10 -4.145 -0.520 -2.268
N11 3.749 0.322 2.434
H12 0.026 0.224 -0.676
H13 0.182 0.106 0.011
H14 0.112 -0.710 0.083
H15 -0.025 -0.452 0.406
H16 0.243 -0.494 1.313
H17 -0.268 -0.097 0.055
H18 -0.968 -0.157 -0.345
H19 -0.328 -0.668 0.634
H20 0.096 -0.921 -0.404

Work:
C1 0.023
O2 0.013
C3 0.102
C4 0.063
O5 0.036
C6 0.070
C7 0.018
O8 0.005
C9 0.041
C10 0.052
N11 0.066
H12 0.007
H13 0.002
H14 0.011
H15 -0.003
H16 -0.008
H17 -0.002
H18 0.020
H19 0.008
H20 0.001

Sum of the work: 0.524 eV. Energy above the relaxed shape: 0.525 eV